Calculated conformers (gas phase, atoms numbered as in the SMILES, hydrogens last, ±0.4 kJ/mol):

N#Cc1ccc(-c2cccc(/C=C\O)c2)cc1

| conformer | shape | relative energy (kJ/mol) |
| --- | --- | --- |
| 1 | C5-C6-C7-C8 -40°; C10-C11-C12-C13 139°; C12-C13-O14-H25 -6° | 0.0 |
| 2 | C5-C6-C7-C8 -38°; C10-C11-C12-C13 -42°; C12-C13-O14-H25 -5° | 0.1 |
| 3 | C5-C6-C7-C8 -37°; C10-C11-C12-C13 -177°; C12-C13-O14-H25 180° | 0.7 |
| 4 | C5-C6-C7-C8 -142°; C10-C11-C12-C13 0°; C12-C13-O14-H25 180° | 1.8 |

N#Cc1ccc(-c2cccc(/C=C/S)c2)cc1

| conformer | shape | relative energy (kJ/mol) |
| --- | --- | --- |
| 1 | C5-C6-C7-C8 -38°; C10-C11-C12-C13 -17°; C12-C13-S14-H25 -2° | 0.0 |
| 2 | C5-C6-C7-C8 -39°; C10-C11-C12-C13 -166°; C12-C13-S14-H25 1° | 0.0 |
| 3 | C5-C6-C7-C8 -40°; C10-C11-C12-C13 160°; C12-C13-S14-H25 154° | 0.3 |
| 4 | C5-C6-C7-C8 -39°; C10-C11-C12-C13 15°; C12-C13-S14-H25 -154° | 0.5 |
| 5 | C5-C6-C7-C8 -39°; C10-C11-C12-C13 -17°; C12-C13-S14-H25 154° | 0.5 |